Binding of pairs of molecules (calculated, gas phase, best geometry found, against the relaxed molecules far apart, from a machine-learned potential, ±0.4 kJ/mol)

{"pair": "C=CCC1CC1 with CSC", "interaction_energy_kj_per_mol": -13.5, "closest_contact": "H···H 2.37 Å"}
{"pair": "NCCCC=O with c1ccccc1", "interaction_energy_kj_per_mol": -17.6, "closest_contact": "H···C 2.89 Å"}
{"pair": "S=CCBr with CC=O", "interaction_energy_kj_per_mol": -19.7, "closest_contact": "H···O 2.56 Å"}
{"pair": "C/C(C#N)=N/O with c1ccoc1", "interaction_energy_kj_per_mol": -20.0, "closest_contact": "H···C 2.29 Å"}
{"pair": "O=C(O)N[SiH3] with CBr", "interaction_energy_kj_per_mol": -20.3, "closest_contact": "O···H 2.27 Å"}
{"pair": "C=C(C)/C=C/N with CNC(C)=O", "interaction_energy_kj_per_mol": -31.6, "closest_contact": "H···O 2.01 Å"}
{"pair": "NCCCCBr with CC(N)=O", "interaction_energy_kj_per_mol": -37.8, "closest_contact": "N···H 2.03 Å"}
{"pair": "C[N+](C)(C)C with N", "interaction_energy_kj_per_mol": -44.7, "closest_contact": "H···N 2.58 Å"}